## Computed enthalpies of homolysis of ON=Cc1nccs1 (isolated molecules, 298.15 K, some bonds left out, machine-learned potential, ±0.5 kcal/mol)

| bond | radicals formed | enthalpy of homolysis (kcal/mol) |
| --- | --- | --- |
| N-O | [OH] + [N]=Cc1nccs1 | 64.0 |
| O-H | [O]N=Cc1nccs1 + [H] | 83.4 |
| C-C | [CH]=NO + [c]1nccs1 | 112.0 |
| C-H | ON=Cc1n[c]cs1 + [H] | 114.6 |
| C-H | ON=Cc1nc[c]s1 + [H] | 118.3 |